Computed conformers of OCC[C@H]1CC[C@@H]2CCC[C@@H]12 (gas phase, atoms numbered as in the SMILES, hydrogens last, ±0.1 kcal/mol):

| conformer | shape | ΔE (kcal/mol) |
| --- | --- | --- |
| 1 | H12-O1-C2-C3 -180°; O1-C2-C3-C4 62°; C2-C3-C4-C5 66° | 0.00 |
| 2 | H12-O1-C2-C3 61°; O1-C2-C3-C4 61°; C2-C3-C4-C5 66° | 0.05 |
| 3 | H12-O1-C2-C3 59°; O1-C2-C3-C4 177°; C2-C3-C4-C5 164° | 0.31 |
| 4 | H12-O1-C2-C3 -61°; O1-C2-C3-C4 -178°; C2-C3-C4-C5 164° | 0.47 |
| 5 | H12-O1-C2-C3 65°; O1-C2-C3-C4 -66°; C2-C3-C4-C5 76° | 1.06 |